Computed conformers (gas phase, atoms numbered as in the SMILES, hydrogens last, ±0.1 kcal/mol)

COC(=O)/C(=N/O)NC(=O)[C@@H](COc1ncncn1)C[C@@H](C)O:

conformer,shape,relative energy (kcal/mol)
1,C1-O2-C3-O4 0°; O2-C3-C5-N6 -3°; C5-N6-O7-H27 -26°; C3-C5-N8-C9 -146°; C5-N8-C9-O10 -12°; hydrogen bond O7-H···O10 1.65 Å,0.00
2,C1-O2-C3-O4 -1°; O2-C3-C5-N6 55°; C5-N6-O7-H27 -180°; C3-C5-N8-C9 34°; C5-N8-C9-O10 4°; hydrogen bond N8-H···N19 2.06 Å,0.38
3,C1-O2-C3-O4 0°; O2-C3-C5-N6 45°; C5-N6-O7-H27 -179°; C3-C5-N8-C9 42°; C5-N8-C9-O10 -177°,1.95
4,C1-O2-C3-O4 9°; O2-C3-C5-N6 -113°; C5-N6-O7-H27 -180°; C3-C5-N8-C9 25°; C5-N8-C9-O10 -18°,2.77
5,C1-O2-C3-O4 1°; O2-C3-C5-N6 8°; C5-N6-O7-H27 23°; C3-C5-N8-C9 152°; C5-N8-C9-O10 9°; hydrogen bond O7-H···O10 1.65 Å; hydrogen bond N8-H···O4 2.06 Å,3.66

COC(=O)/C(=N/O)NC(=O)[C@@H](COc1ncncn1)C[C@H](C)O:

conformer,shape,relative energy (kcal/mol)
1,C1-O2-C3-O4 0°; O2-C3-C5-N6 2°; C5-N6-O7-H27 -28°; C3-C5-N8-C9 -141°; C5-N8-C9-O10 -12°; hydrogen bond O7-H···O10 1.66 Å; hydrogen bond N8-H···O23 2.12 Å; hydrogen bond O23-H···O4 2.15 Å,0.00
2,C1-O2-C3-O4 -8°; O2-C3-C5-N6 129°; C5-N6-O7-H27 179°; C3-C5-N8-C9 -31°; C5-N8-C9-O10 -6°; hydrogen bond O23-H···O10 1.96 Å,3.84
3,C1-O2-C3-O4 -1°; O2-C3-C5-N6 56°; C5-N6-O7-H27 -178°; C3-C5-N8-C9 33°; C5-N8-C9-O10 7°,4.10
4,C1-O2-C3-O4 8°; O2-C3-C5-N6 -126°; C5-N6-O7-H27 -179°; C3-C5-N8-C9 29°; C5-N8-C9-O10 3°; hydrogen bond O23-H···O10 1.97 Å,4.72
5,C1-O2-C3-O4 -1°; O2-C3-C5-N6 14°; C5-N6-O7-H27 142°; C3-C5-N8-C9 130°; C5-N8-C9-O10 176°; hydrogen bond O7-H···N19 1.98 Å,4.76

COC(=O)/C(=N\O)NC(=O)[C@@H](COc1ncncn1)C[C@@H](C)O:

conformer,shape,relative energy (kcal/mol)
1,C1-O2-C3-O4 4°; O2-C3-C5-N6 -75°; C5-N6-O7-H27 -180°; C3-C5-N8-C9 -26°; C5-N8-C9-O10 0°; hydrogen bond N8-H···N15 2.19 Å,0.00
2,C1-O2-C3-O4 -3°; O2-C3-C5-N6 71°; C5-N6-O7-H27 179°; C3-C5-N8-C9 28°; C5-N8-C9-O10 5°; hydrogen bond O23-H···O10 2.22 Å,0.07
3,C1-O2-C3-O4 5°; O2-C3-C5-N6 -72°; C5-N6-O7-H27 -179°; C3-C5-N8-C9 -31°; C5-N8-C9-O10 -1°; hydrogen bond N8-H···O23 1.90 Å,1.02
4,C1-O2-C3-O4 -3°; O2-C3-C5-N6 64°; C5-N6-O7-H27 180°; C3-C5-N8-C9 33°; C5-N8-C9-O10 13°; hydrogen bond O23-H···O4 2.05 Å,1.86
5,C1-O2-C3-O4 4°; O2-C3-C5-N6 -73°; C5-N6-O7-H27 -179°; C3-C5-N8-C9 -27°; C5-N8-C9-O10 -2°,2.58

COC(=O)/C(=N\O)NC(=O)[C@@H](COc1ncncn1)C[C@H](C)O:

conformer,shape,relative energy (kcal/mol)
1,C1-O2-C3-O4 -4°; O2-C3-C5-N6 73°; C5-N6-O7-H27 177°; C3-C5-N8-C9 32°; C5-N8-C9-O10 -4°; hydrogen bond N8-H···O23 2.12 Å,0.00
2,C1-O2-C3-O4 0°; O2-C3-C5-N6 -11°; C5-N6-O7-H27 180°; C3-C5-N8-C9 -161°; C5-N8-C9-O10 0°; hydrogen bond N8-H···N19 2.16 Å; hydrogen bond O23-H···O10 1.95 Å,2.45
3,C1-O2-C3-O4 7°; O2-C3-C5-N6 -102°; C5-N6-O7-H27 -179°; C3-C5-N8-C9 10°; C5-N8-C9-O10 0°,4.07
4,C1-O2-C3-O4 -6°; O2-C3-C5-N6 91°; C5-N6-O7-H27 180°; C3-C5-N8-C9 3°; C5-N8-C9-O10 5°,4.07

COC(=O)/C(=N/O)Oc1nsc([C@@H](C)[C@H]2CCCSC2)n1:

conformer,shape,relative energy (kcal/mol)
1,C1-O2-C3-O4 -1°; O2-C3-C5-N6 -18°; C5-N6-O7-H25 -180°; C3-C5-O8-C9 -58°; C5-O8-C9-N10 -20°; C13 on C15 equatorial,0.00
2,C1-O2-C3-O4 -1°; O2-C3-C5-N6 -21°; C5-N6-O7-H25 -180°; C3-C5-O8-C9 -58°; C5-O8-C9-N10 -18°; C13 on C15 equatorial,0.39
3,C1-O2-C3-O4 1°; O2-C3-C5-N6 18°; C5-N6-O7-H25 -1°; C3-C5-O8-C9 51°; C5-O8-C9-N10 -158°; C13 on C15 equatorial,0.45
4,C1-O2-C3-O4 0°; O2-C3-C5-N6 19°; C5-N6-O7-H25 180°; C3-C5-O8-C9 58°; C5-O8-C9-N10 19°,4.60
5,C1-O2-C3-O4 -2°; O2-C3-C5-N6 -159°; C5-N6-O7-H25 -180°; C3-C5-O8-C9 62°; C5-O8-C9-N10 -170°,4.79

COC(=O)/C(=N/O)c1[nH]ncc1P(C)C:

conformer,shape,relative energy (kcal/mol)
1,C1-O2-C3-O4 -2°; O2-C3-C5-N6 58°; C5-N6-O7-H19 179°; C3-C5-C8-N9 -159°; C11-C12-P13-C14 76°; hydrogen bond N9-H···O7 2.09 Å,0.00
2,C1-O2-C3-O4 4°; O2-C3-C5-N6 -126°; C5-N6-O7-H19 178°; C3-C5-C8-N9 -162°; C11-C12-P13-C14 -37°; hydrogen bond N9-H···O7 2.07 Å,0.90